## Computed enthalpies of isomers of C8H13ClF3NO2 (gas phase, 298.15 K, from a machine-learned potential, ±0.2 kcal/mol)

isomer	enthalpy above the lowest of these (kcal/mol)
CO[C@@]1(O)CN(C(F)(F)F)[C@](C)(Cl)[C@@H]1C	0.0
CO[C@@]1(O)CN(C(F)(F)F)[C@@](C)(Cl)[C@H]1C	1.1
CO[C@@]1(O)CN(C(F)(F)F)[C@](C)(Cl)[C@H]1C	1.5
CO[C@@]1(O)CN(C(F)(F)F)[C@@](C)(Cl)[C@@H]1C	1.7